Bond dissociation enthalpies of NC(=O)C1C=CC1, calculated (gas phase, 298.15 K, ±1.8 kJ/mol)

bond	radicals formed	bond dissociation enthalpy (kJ/mol)
C-N	amino radical, [NH2] + O=[C]C1C=CC1	413
C-C	N[C]=O + [CH]1C=CC1	327
N-H	[NH]C(=O)C1C=CC1 + hydrogen atom, [H]	470
C-H	NC(=O)[C]1C=CC1 + hydrogen atom, [H]	362
C-H	NC(=O)C1[C]=CC1 + hydrogen atom, [H]	467
C-H	NC(=O)C1C=[C]C1 + hydrogen atom, [H]	466
C-H	NC(=O)C1[CH]C=C1 + hydrogen atom, [H]	382